Calculated electron affinities of radicals (isolated molecules, 298.15 K, ±0.5 kcal/mol)

radical                              anion                                 electron affinity (kcal/mol)
[CH2]C(=O)OC(C[SiH3])B(O)O           [CH2-]C(=O)OC(C[SiH3])B(O)O           49.0
[O]c1ccc(-c2ccccc2)cc1               [O-]c1ccc(-c2ccccc2)cc1               56.3
CSc1cccc(C(=O)OC[S])c1               CSc1cccc(C(=O)OC[S-])c1               59.9
[O]C(O)Cc1ccncc1                     [O-]C(O)Cc1ccncc1                     66.3
[C]#CCC(C)CSC                        [C-]#CCC(C)CSC                        72.2
CC(=O)[N]CC(=S)OCC(F)F               CC(=O)[N-]CC(=S)OCC(F)F               74.9
CC(=O)OC(C[SiH3])B([O])O             CC(=O)OC(C[SiH3])B([O-])O             80.5
CP(C)C1([N]S(=O)(=O)c2ccnnn2)CCCCC1  CP(C)C1([N-]S(=O)(=O)c2ccnnn2)CCCCC1  80.6